## Electron affinities of radicals (calculated, isolated molecules, 298.15 K, machine-learned potential, ±2 kJ/mol)

| radical | anion | electron affinity (kJ/mol) |
| --- | --- | --- |
| COC(=O)N1CCC(C[NH])CC1 | COC(=O)N1CCC(C[NH-])CC1 | 108.7 |
| [CH2]C(=O)NC1CCN(C(=O)OC)CC1 | [CH2-]C(=O)NC1CCN(C(=O)OC)CC1 | 168.4 |
| COC(=O)N1CC[C](C=O)CC1 | COC(=O)N1CC[C-](C=O)CC1 | 183.1 |
| [CH2]C(=O)OC1CCN(C(=O)OC)CC1 | [CH2-]C(=O)OC1CCN(C(=O)OC)CC1 | 189.7 |
| COC(=O)N1CCC(C[O])CC1 | COC(=O)N1CCC(C[O-])CC1 | 213.0 |
| COC(=O)N1CCC([N]C(C)=O)CC1 | COC(=O)N1CCC([N-]C(C)=O)CC1 | 289.4 |